## Acidities (calculated, gas phase, 298.15 K, machine-learned potential, ±1.9 kJ/mol)

### CC(N)(C#N)B(O)O

| ion formed | atom | deprotonation enthalpy (kJ/mol) |
| --- | --- | --- |
| CC(N)(C#N)B([O-])O | O | 1439 |

### CC(N)(C#N)C#N

| ion formed | atom | deprotonation enthalpy (kJ/mol) |
| --- | --- | --- |
| CC([NH-])(C#N)C#N | N | 1503 |

### CC(N)(C#N)C(F)(F)F

| ion formed | atom | deprotonation enthalpy (kJ/mol) |
| --- | --- | --- |
| CC([NH-])(C#N)C(F)(F)F | N | 1525 |

### CC(N)(C#N)C(N)=O

| ion formed | atom | deprotonation enthalpy (kJ/mol) |
| --- | --- | --- |
| CC(N)(C#N)C([NH-])=O | N | 1445 |
| CC([NH-])(C#N)C(N)=O | N | 1521 |

### CC(N)(C#N)C1CC1

| ion formed | atom | deprotonation enthalpy (kJ/mol) |
| --- | --- | --- |
| CC([NH-])(C#N)C1CC1 | N | 1574 |

### CC(N)(C#N)C1CCC1

| ion formed | atom | deprotonation enthalpy (kJ/mol) |
| --- | --- | --- |
| CC([NH-])(C#N)C1CCC1 | N | 1577 |

### CC(N)(C#N)CCO

| ion formed | atom | deprotonation enthalpy (kJ/mol) |
| --- | --- | --- |
| CC(N)(C#N)CC[O-] | O | 1503 |
| CC([NH-])(C#N)CCO | N | 1521 |

### CC(N)(C#N)CN

| ion formed | atom | deprotonation enthalpy (kJ/mol) |
| --- | --- | --- |
| CC([NH-])(C#N)CN | N | 1567 |
| CC(N)(C#N)C[NH-] | N | 1582 |